Computed bond lengths and angles (gas phase, atoms numbered as in the SMILES, hydrogens last)

**O=C(/C=C\[C@@H](O)Br)c1ccc([N+](=O)[O-])cc1**

{"bond": "O1=C2", "length_angstrom": 1.225}
{"bond": "C2-C3", "length_angstrom": 1.474}
{"bond": "C3=C4", "length_angstrom": 1.345}
{"bond": "C4-C5", "length_angstrom": 1.490}
{"bond": "C5-O6", "length_angstrom": 1.348}
{"bond": "C5-Br7", "length_angstrom": 2.030}
{"bond": "C2-C8", "length_angstrom": 1.494}
{"bond": "C8:C9", "length_angstrom": 1.397}
{"bond": "C9:C10", "length_angstrom": 1.385}
{"bond": "C10:C11", "length_angstrom": 1.387}
{"bond": "C11-N12", "length_angstrom": 1.472}
{"bond": "N12=O13", "length_angstrom": 1.221}
{"bond": "N12-O14", "length_angstrom": 1.221}
{"bond": "C11:C15", "length_angstrom": 1.385}
{"bond": "C15:C16", "length_angstrom": 1.389}
{"bond": "C16:C8", "length_angstrom": 1.396}

{"angle": "O1-C2-C3", "value_degrees": 123.5}
{"angle": "O1-C2-C8", "value_degrees": 118.7}
{"angle": "C3-C2-C8", "value_degrees": 117.8}
{"angle": "C2-C3-C4", "value_degrees": 128.2}
{"angle": "C3-C4-C5", "value_degrees": 131.5}
{"angle": "C4-C5-O6", "value_degrees": 120.0}
{"angle": "C4-C5-Br7", "value_degrees": 102.1}
{"angle": "O6-C5-Br7", "value_degrees": 112.5}
{"angle": "C2-C8-C9", "value_degrees": 117.8}
{"angle": "C2-C8-C16", "value_degrees": 122.3}
{"angle": "C9-C8-C16", "value_degrees": 119.9}
{"angle": "C8-C9-C10", "value_degrees": 120.4}
{"angle": "C9-C10-C11", "value_degrees": 118.3}
{"angle": "C10-C11-N12", "value_degrees": 118.7}

**O=[N+]([O-])/C=C\C1CCC1**

{"bond": "O1=N2", "length_angstrom": 1.225}
{"bond": "N2-O3", "length_angstrom": 1.225}
{"bond": "N2-C4", "length_angstrom": 1.450}
{"bond": "C4=C5", "length_angstrom": 1.334}
{"bond": "C5-C6", "length_angstrom": 1.486}
{"bond": "C6-C7", "length_angstrom": 1.545}
{"bond": "C7-C8", "length_angstrom": 1.543}
{"bond": "C8-C9", "length_angstrom": 1.544}
{"bond": "C9-C6", "length_angstrom": 1.554}

{"angle": "O1-N2-O3", "value_degrees": 124.9}
{"angle": "O1-N2-C4", "value_degrees": 115.9}
{"angle": "O3-N2-C4", "value_degrees": 119.2}
{"angle": "N2-C4-C5", "value_degrees": 123.9}
{"angle": "C4-C5-C6", "value_degrees": 129.7}
{"angle": "C5-C6-C7", "value_degrees": 118.4}
{"angle": "C5-C6-C9", "value_degrees": 118.1}
{"angle": "C7-C6-C9", "value_degrees": 87.7}
{"angle": "C6-C7-C8", "value_degrees": 88.2}
{"angle": "C7-C8-C9", "value_degrees": 88.1}
{"angle": "C8-C9-C6", "value_degrees": 87.8}